**Vibrations (calculated, gas phase, harmonic)**

C#CC/C=C\O[N+](=O)[O-], C5H5NO3:

Frequencies (harmonic, cm-1): 24, 47, 84, 160, 190, 275, 320, 413, 498, 547, 621, 650, 660, 739, 757, 769, 846, 926, 952, 968, 1022, 1113, 1233, 1268, 1313, 1330, 1421, 1478, 1714, 1733, 2181, 3044, 3104, 3199, 3246, 3464
Zero-point energy: 60.5 kcal/mol
Entropy at 298.15 K (vibrations below 60 cm^-1 counted as 60): 398.1 J/(mol K)
Rotational constants (GHz): 4.109, 0.701, 0.685

C#CC/C=C/[S@](C)=O, C6H8OS:

Frequencies (harmonic, cm-1): 53, 98, 122, 180, 211, 233, 295, 322, 331, 382, 487, 605, 648, 661, 693, 756, 784, 898, 945, 952, 977, 1001, 1046, 1119, 1200, 1240, 1314, 1330, 1358, 1454, 1468, 1472, 1686, 2181, 3039, 3044, 3071, 3152, 3161, 3164, 3181, 3462
Zero-point energy: 76.9 kcal/mol
Entropy at 298.15 K (vibrations below 60 cm^-1 counted as 60): 400.0 J/(mol K)
Rotational constants (GHz): 3.821, 0.840, 0.736

C#CC/C=C/c1ccccc1, C11H10:

Frequencies (harmonic, cm-1): 22, 78, 90, 161, 174, 275, 311, 325, 407, 409, 499, 547, 627, 645, 655, 677, 701, 742, 813, 852, 855, 902, 928, 966, 987, 996, 1006, 1018, 1046, 1055, 1101, 1173, 1201, 1231, 1240, 1286, 1331, 1342, 1362, 1376, 1472, 1484, 1533, 1627, 1651, 1712, 2180, 3029, 3059, 3157, 3163, 3174, 3181, 3191, 3198, 3209, 3464
Zero-point energy: 107.1 kcal/mol
Entropy at 298.15 K (vibrations below 60 cm^-1 counted as 60): 416.0 J/(mol K)
Rotational constants (GHz): 3.230, 0.506, 0.440